**Conformers (calculated, gas phase, atoms numbered as in the SMILES, hydrogens last, from a machine-learned potential, ±0.1 kcal/mol)**

CC(=O)N[C@@H]1CN[C@@](/C=N\c2cc[nH]n2)(B(O)O)N1:

| conformer | shape | relative energy (kcal/mol) |
| --- | --- | --- |
| 1 | C1-C2-N4-C5 -176°; C2-N4-C5-C6 177°; N7-C8-C9-N10 104°; C9-N10-C11-C12 -62°; N7-C8-B16-O17 18° | 0.00 |
| 2 | C1-C2-N4-C5 -170°; C2-N4-C5-C6 -172°; N7-C8-C9-N10 91°; C9-N10-C11-C12 -45°; N7-C8-B16-O17 -161° | 1.20 |
| 3 | C1-C2-N4-C5 167°; C2-N4-C5-C6 51°; N7-C8-C9-N10 -170°; C9-N10-C11-C12 152°; N7-C8-B16-O17 -86°; hydrogen bond N7-H···O3 2.08 Å | 1.22 |

CC(=O)N[C@@H]1CN[C@](/C=N/c2cc[nH]n2)(B(O)O)N1:

| conformer | shape | relative energy (kcal/mol) |
| --- | --- | --- |
| 1 | C1-C2-N4-C5 171°; C2-N4-C5-C6 55°; N7-C8-C9-N10 125°; C9-N10-C11-C12 -176°; N7-C8-B16-O17 -96°; hydrogen bond N7-H···O3 2.16 Å; hydrogen bond O17-H···N19 2.19 Å | 0.00 |
| 2 | C1-C2-N4-C5 -175°; C2-N4-C5-C6 177°; N7-C8-C9-N10 -13°; C9-N10-C11-C12 159°; N7-C8-B16-O17 -174°; hydrogen bond N7-H···N10 2.14 Å; hydrogen bond O18-H···N7 2.09 Å | 0.76 |
| 3 | C1-C2-N4-C5 180°; C2-N4-C5-C6 -82°; N7-C8-C9-N10 127°; C9-N10-C11-C12 16°; N7-C8-B16-O17 -116°; hydrogen bond O17-H···N19 2.12 Å; hydrogen bond N19-H···N10 2.13 Å | 3.93 |
| 4 | C1-C2-N4-C5 174°; C2-N4-C5-C6 62°; N7-C8-C9-N10 119°; C9-N10-C11-C12 -155°; N7-C8-B16-O17 25°; hydrogen bond O17-H···N7 2.28 Å; hydrogen bond N19-H···N10 2.18 Å | 4.51 |

CC(=O)N[C@@H]1CN[C@](/C=N\c2cc[nH]n2)(B(O)O)N1:

| conformer | shape | relative energy (kcal/mol) |
| --- | --- | --- |
| 1 | C1-C2-N4-C5 180°; C2-N4-C5-C6 -79°; N7-C8-C9-N10 -163°; C9-N10-C11-C12 146°; N7-C8-B16-O17 82°; hydrogen bond O18-H···N19 2.17 Å | 0.00 |
| 2 | C1-C2-N4-C5 173°; C2-N4-C5-C6 65°; N7-C8-C9-N10 -160°; C9-N10-C11-C12 147°; N7-C8-B16-O17 82°; hydrogen bond O18-H···O3 1.87 Å | 1.44 |
| 3 | C1-C2-N4-C5 172°; C2-N4-C5-C6 63°; N7-C8-C9-N10 78°; C9-N10-C11-C12 128°; N7-C8-B16-O17 26°; hydrogen bond N7-H···N15 2.21 Å; hydrogen bond O17-H···N7 2.26 Å | 6.75 |

CC(=O)N[C@@H]1CN[C@@H](C=O)[C@@H]1C(F)(F)C(N)=O:

| conformer | shape | relative energy (kcal/mol) |
| --- | --- | --- |
| 1 | C1-C2-N4-C5 168°; C2-N4-C5-C6 35°; N7-C8-C9-O10 124°; C8-C11-C12-F13 55°; C11-C12-C15-N16 -110°; hydrogen bond N4-H···O17 2.08 Å; hydrogen bond N7-H···O3 1.97 Å | 0.00 |
| 2 | C1-C2-N4-C5 172°; C2-N4-C5-C6 26°; N7-C8-C9-O10 -154°; C8-C11-C12-F13 -168°; C11-C12-C15-N16 84°; hydrogen bond N7-H···O3 2.27 Å; hydrogen bond N16-H···O10 2.07 Å | 1.01 |
| 3 | C1-C2-N4-C5 175°; C2-N4-C5-C6 -122°; N7-C8-C9-O10 128°; C8-C11-C12-F13 173°; C11-C12-C15-N16 -152°; hydrogen bond N4-H···O17 2.29 Å | 1.26 |
| 4 | C1-C2-N4-C5 180°; C2-N4-C5-C6 -129°; N7-C8-C9-O10 127°; C8-C11-C12-F13 173°; C11-C12-C15-N16 -150° | 1.28 |
| 5 | C1-C2-N4-C5 -168°; C2-N4-C5-C6 -76°; N7-C8-C9-O10 126°; C8-C11-C12-F13 60°; C11-C12-C15-N16 -94° | 1.82 |

CC(=O)N[C@@H]1CN[C@@H](C=O)[C@H]1C(F)(F)C(N)=O:

| conformer | shape | relative energy (kcal/mol) |
| --- | --- | --- |
| 1 | C1-C2-N4-C5 -169°; C2-N4-C5-C6 -144°; N7-C8-C9-O10 -4°; C8-C11-C12-F13 66°; C11-C12-C15-N16 -138° | 0.00 |
| 2 | C1-C2-N4-C5 -170°; C2-N4-C5-C6 -149°; N7-C8-C9-O10 -2°; C8-C11-C12-F13 69°; C11-C12-C15-N16 -145° | 0.07 |
| 3 | C1-C2-N4-C5 173°; C2-N4-C5-C6 56°; N7-C8-C9-O10 -138°; C8-C11-C12-F13 66°; C11-C12-C15-N16 126°; hydrogen bond N7-H···O3 2.27 Å | 1.11 |
| 4 | C1-C2-N4-C5 -176°; C2-N4-C5-C6 178°; N7-C8-C9-O10 -6°; C8-C11-C12-F13 52°; C11-C12-C15-N16 95° | 1.89 |

CC(=O)N[C@@H]1CN[C@H](C=O)[C@@H]1C(F)(F)C(N)=O:

| conformer | shape | relative energy (kcal/mol) |
| --- | --- | --- |
| 1 | C1-C2-N4-C5 -179°; C2-N4-C5-C6 -151°; N7-C8-C9-O10 -10°; C8-C11-C12-F13 42°; C11-C12-C15-N16 91°; hydrogen bond N4-H···O10 2.26 Å; hydrogen bond N7-H···O10 2.22 Å; hydrogen bond N16-H···O3 1.85 Å | 0.00 |
| 2 | C1-C2-N4-C5 -170°; C2-N4-C5-C6 -156°; N7-C8-C9-O10 -14°; C8-C11-C12-F13 58°; C11-C12-C15-N16 103°; hydrogen bond N4-H···O17 2.09 Å | 2.87 |
| 3 | C1-C2-N4-C5 -178°; C2-N4-C5-C6 -132°; N7-C8-C9-O10 -17°; C8-C11-C12-F13 -54°; C11-C12-C15-N16 125°; hydrogen bond N7-H···O10 2.17 Å | 3.65 |
| 4 | C1-C2-N4-C5 -174°; C2-N4-C5-C6 -135°; N7-C8-C9-O10 164°; C8-C11-C12-F13 -180°; C11-C12-C15-N16 147°; hydrogen bond N4-H···O17 2.03 Å | 5.28 |
| 5 | C1-C2-N4-C5 -177°; C2-N4-C5-C6 -134°; N7-C8-C9-O10 -25°; C8-C11-C12-F13 -172°; C11-C12-C15-N16 129°; hydrogen bond N4-H···O10 2.12 Å | 6.38 |